## Computed isomers of C12H13F2NO (gas phase, 298.15 K, from a machine-learned potential, ±1.1 kJ/mol)

| isomer | enthalpy above the lowest of these (kJ/mol) |
| --- | --- |
| C=C[C@H](OC/C=C/c1ccncc1)C(F)F | 0.0 |
| C=C[C@H](OC/C=C\c1ccncc1)C(F)F | 6.6 |